## Conformers, computed (isolated molecules, atoms numbered as in the SMILES, hydrogens last, from a machine-learned potential, ±0.1 kcal/mol)

### CC[C@@H]1CC[C@@H]2CCCC[C@H]21

conformer: shape | relative energy (kcal/mol)
- 1: C1-C2-C3-C4 -63°; C5 on C6 equatorial; C3 on C11 equatorial | 0.00
- 2: C1-C2-C3-C4 67°; C5 on C6 equatorial; C3 on C11 equatorial | 1.07
- 3: C1-C2-C3-C4 -63° | 5.91
- 4: C1-C2-C3-C4 -175° | 6.75

### CC[C@@H]1CC[C@H]2CCCC[C@@H]21

- 1: C1-C2-C3-C4 -65°; C5 on C6 equatorial; C3 on C11 equatorial | 0.00
- 2: C1-C2-C3-C4 -161°; C5 on C6 equatorial; C3 on C11 equatorial | 1.34
- 3: C1-C2-C3-C4 57°; C5 on C6 equatorial; C3 on C11 equatorial | 1.84
- 4: C1-C2-C3-C4 -62° | 6.35
- 5: C1-C2-C3-C4 -163° | 7.14

### CC[C@@H]1CC[C@@H]2CCCC[C@@]2(NC)C1

- 1: C1-C2-C3-C4 -70°; C10-C11-N12-C13 53°; C2 on C3 axial; C7 on C6 equatorial; C10 on C11 equatorial; N12 on C11 axial; C5 on C6 equatorial; N12 on C11 axial; C14 on C11 equatorial | 0.00
- 2: C1-C2-C3-C4 -166°; C10-C11-N12-C13 52°; C2 on C3 axial; C7 on C6 equatorial; C10 on C11 equatorial; N12 on C11 axial; C5 on C6 equatorial; N12 on C11 axial; C14 on C11 equatorial | 0.11
- 3: C1-C2-C3-C4 -177°; C10-C11-N12-C13 56° | 2.90
- 4: C1-C2-C3-C4 -67°; C10-C11-N12-C13 56° | 3.04
- 5: C1-C2-C3-C4 54°; C10-C11-N12-C13 56° | 3.83

### CC[C@@H]1CC[C@@H]2CCCC[C@]2(NC)C1

- 1: C1-C2-C3-C4 -173°; C10-C11-N12-C13 -67° | 0.00
- 2: C1-C2-C3-C4 -64°; C10-C11-N12-C13 -67° | 0.10
- 3: C1-C2-C3-C4 62°; C10-C11-N12-C13 -67° | 0.94
- 4: C1-C2-C3-C4 -62°; C10-C11-N12-C13 60° | 1.09
- 5: C1-C2-C3-C4 62°; C10-C11-N12-C13 49° | 1.65

### CC[C@@H]1CC[C@@H]2CCOC[C@H]2CN1

- 1: C1-C2-C3-C4 -174°; C5 on C6 equatorial; C12 on C11 equatorial | 0.00
- 2: C1-C2-C3-C4 -177°; C5 on C6 equatorial; C12 on C11 equatorial | 0.69
- 3: C1-C2-C3-C4 60°; C5 on C6 equatorial; C12 on C11 equatorial | 0.90
- 4: C1-C2-C3-C4 -62°; C5 on C6 equatorial; C12 on C11 equatorial | 2.08
- 5: C1-C2-C3-C4 60°; C5 on C6 equatorial; C12 on C11 equatorial | 2.76

### CC[C@@H]1CC[C@H]2CCOC[C@@H]2CN1

- 1: C1-C2-C3-C4 -168°; C5 on C6 equatorial; C12 on C11 equatorial | 0.00
- 2: C1-C2-C3-C4 -180°; C5 on C6 equatorial; C12 on C11 equatorial | 0.59
- 3: C1-C2-C3-C4 64°; C5 on C6 equatorial; C12 on C11 equatorial | 0.83
- 4: C1-C2-C3-C4 57°; C5 on C6 equatorial; C12 on C11 equatorial | 0.92
- 5: C1-C2-C3-C4 67°; C5 on C6 equatorial; C12 on C11 equatorial | 1.77